Geometry and vibrations, computed (gas phase, Å, at the energy minimum)

O=S(=O)(NC1CCCC1)[C@@H]1CCC[C@H]1OC(F)(F)F, C11H18F3NO3S

Vibrational wavenumbers, cm⁻¹: 15, 23, 32, 38, 53, 62, 82, 113, 133, 149, 189, 206, 236, 242, 277, 312, 329, 360, 398, 422, 445, 482, 496, 539, 560, 602, 622, 628, 636, 651, 665, 687, 774, 825, 832, 858, 882, 900, 907, 916, 928, 934, 950, 961, 974, 991, 999, 1022, 1054, 1067, 1100, 1105, 1115, 1152, 1168, 1178, 1184, 1210, 1211, 1216, 1240, 1245, 1256, 1271, 1282, 1300, 1308, 1312, 1318, 1326, 1336, 1341, 1346, 1349, 1360, 1368, 1378, 1407, 1422, 1437, 1483, 1493, 1498, 1504, 1505, 1513, 1529, 3030, 3040, 3048, 3054, 3060, 3061, 3065, 3073, 3097, 3107, 3110, 3114, 3120, 3125, 3127, 3137, 3140, 3566
Zero-point energy: 189.1 kcal/mol
Entropy at 298.15 K (vibrations below 60 cm^-1 counted as 60): 588.2 J/(mol K)
Rotational constants (GHz): 0.404, 0.298, 0.204

37
O=S(=O)(NC1CCCC1)[C@@H]1CCC[C@H]1OC(F)(F)F C11H18F3NO3S
C 1.36 -2.60 1.19
H -1.42 -0.49 -1.96
H 1.93 1.13 -0.79
O 1.49 -1.65 -1.76
H 0.43 1.82 -0.12
F -2.61 -0.08 3.07
H -1.58 -1.16 0.87
H 2.13 2.89 -2.41
C 1.27 2.99 -1.75
O -0.71 -2.66 -1.21
C -0.69 -1.24 1.48
H 1.12 -3.48 0.60
C 0.14 0.92 -2.04
H -1.16 -3.28 1.87
F -1.38 1.69 3.26
H -1.24 -2.27 3.32
C -0.69 -2.46 2.41
H 2.43 -2.44 1.15
C 1.01 1.66 -1.04
H -1.36 1.74 -3.41
C 0.59 -1.38 0.64
H 0.25 3.50 -3.61
H -1.61 2.09 -1.70
C -1.66 0.66 2.47
H 1.24 -2.02 3.28
C -0.85 1.99 -2.48
N -0.58 -0.23 -1.47
H 1.50 3.79 -1.05
H 1.17 -0.46 0.72
F -2.21 1.14 1.35
C -0.00 3.27 -2.58
H 0.98 -3.75 3.02
H 0.75 0.60 -2.89
O -0.53 -0.02 2.25
C 0.80 -2.76 2.61
H -0.55 4.13 -2.19
S 0.24 -1.59 -1.08

O=S(=O)(C1CCCCCC1)[C@@]1(C(F)F)CNCSC1, C12H21F2NO2S2

Vibrational wavenumbers, cm⁻¹: 31, 58, 67, 82, 104, 128, 144, 151, 171, 177, 189, 221, 247, 260, 269, 284, 304, 307, 332, 352, 369, 399, 413, 460, 467, 508, 513, 518, 546, 600, 624, 671, 703, 731, 767, 773, 801, 822, 854, 862, 883, 890, 916, 945, 960, 980, 993, 1028, 1042, 1047, 1056, 1084, 1100, 1109, 1139, 1145, 1150, 1155, 1162, 1179, 1189, 1215, 1234, 1240, 1274, 1274, 1280, 1291, 1315, 1316, 1323, 1340, 1352, 1362, 1369, 1379, 1392, 1393, 1396, 1397, 1406, 1410, 1414, 1468, 1476, 1484, 1492, 1492, 1497, 1500, 1509, 1512, 1518, 2975, 3015, 3026, 3028, 3032, 3037, 3049, 3050, 3063, 3064, 3075, 3078, 3082, 3088, 3117, 3118, 3119, 3140, 3144, 3151, 3535
Zero-point energy: 211.2 kcal/mol
Entropy at 298.15 K (vibrations below 60 cm^-1 counted as 60): 580.0 J/(mol K)
Rotational constants (GHz): 0.691, 0.193, 0.186

40
O=S(=O)(C1CCCCCC1)[C@@]1(C(F)F)CNCSC1 C12H21F2NO2S2
S 0.39 4.62 1.52
H 2.61 -1.42 -0.42
H 0.44 -4.22 -2.79
H 1.51 -2.53 0.38
H -1.83 1.14 0.93
H 1.28 -2.04 -2.61
C 1.63 -1.89 -0.50
H -1.53 -0.40 -0.37
O 0.66 -0.20 2.09
C -1.33 -2.33 -1.27
H 1.30 2.58 2.41
H 2.58 -3.05 -2.04
H -2.82 3.05 1.67
H -0.96 -1.64 0.74
H -0.39 3.45 -0.80
C 1.09 2.96 1.41
C -0.04 2.42 -0.76
H -0.98 1.52 2.43
H -1.79 5.05 2.29
H -1.38 -4.48 -1.34
N -1.86 3.17 1.38
C -1.20 4.14 2.23
C -1.18 1.87 1.41
H -1.02 3.76 3.25
H 2.03 3.05 0.88
C -0.86 -1.25 -0.28
S 1.07 0.36 0.83
C 0.64 -3.92 -1.76
H 1.16 -4.75 -1.29
C 1.57 -2.70 -1.79
C 0.16 1.97 0.68
H 0.67 -0.20 -1.40
H -1.17 -2.00 -2.30
H -2.41 -2.42 -1.14
C -0.69 -3.70 -1.03
H -0.54 -3.83 0.04
F -0.95 1.64 -1.40
C 0.57 -0.78 -0.48
F 1.12 2.32 -1.47
O 2.45 0.68 0.63